**Conformers of C#CCc1ccc(OC)[nH]1 (calculated, gas phase, atoms numbered as in the SMILES, hydrogens last, ±0.1 kcal/mol)**

{"conformer": "1", "shape": "C2-C3-C4-C5 -144°; C6-C7-O8-C9 0°", "energy_above_the_lowest_kcal_per_mol": 0.00}
{"conformer": "2", "shape": "C2-C3-C4-C5 -150°; C6-C7-O8-C9 -173°", "energy_above_the_lowest_kcal_per_mol": 3.70}